Geometry (calculated, gas phase, Å, at the energy minimum)

29
C10H17NS
H -3.1628 0.0020 0.9629
H 1.0619 2.6733 0.6359
C 1.3364 0.6432 -0.0104
C -0.7246 -0.8097 0.2200
H 1.0488 0.9112 -1.0323
H 3.8500 -1.3160 -0.2533
H 1.0945 -0.9742 1.3169
C -0.7655 1.5428 1.0784
H 1.2326 -1.7047 -1.6167
H -3.3787 1.2405 -0.2762
H 1.8434 -2.6220 -0.2437
H 3.0944 0.4015 0.9432
C 0.7809 1.6714 0.9580
H -1.0251 0.9415 -0.9613
H -3.8938 -1.3757 -0.8478
C -3.0290 -0.7552 -1.0670
C 1.6873 -1.6165 -0.6306
N 2.7871 0.4946 -0.0192
C -1.3190 0.5851 0.0305
H -3.1513 -0.3274 -2.0598
H -1.0944 -1.1946 1.1731
C -2.8165 0.3436 -0.0151
C 0.8084 -0.7623 0.2801
H 3.2689 -0.6012 -1.7485
H 1.2434 1.5124 1.9357
H -1.0367 1.1712 2.0698
H -1.2345 2.5212 0.9734
C 3.0093 -0.7968 -0.7090
S -1.5152 -1.7994 -1.0868
SMILES: C1C[C@@H]2[C@@H]3SCC[C@H]3CC[C@H]2N1